# Calculated tautomeric equilibria (gas phase, 298.15 K, machine-learned potential, ±0.4 kcal/mol)

tautomer A: tautomer B | ΔH (A to B) (kcal/mol) | ΔG (A to B) (kcal/mol) | B at equilibrium (%)
C#CC(O)=C(O)CO: C#CC(O)C(=O)CO | -3.7 | -4.1 | >99
C#CC(O)C(O)=CO: C#CC(O)C(=O)CO | -8.3 | -8.5 | >99
C#CC(=O)C(O)CO: C#CC(O)C(=O)CO | 1.6 | 1.2 | 12
C#CC(O)C(O)C=O: C#CC(O)C(=O)CO | -1.1 | -1.8 | 95
[O-][N+](O)=C1CNCCCNC1: O=[N+]([O-])C1CNCCCNC1 | -7.5 | -7.3 | >99
C=COCCC=S: C=COCC=CS | -0.4 | -0.3 | 61
C=CCOC(O)=C(O)F: C=CCOC(=O)C(O)F | -34.0 | -33.8 | >99
C=CCOC(O)C(=O)F: C=CCOC(=O)C(O)F | -6.6 | -6.5 | >99